Conformers, calculated (gas phase, atoms numbered as in the SMILES, hydrogens last, from a machine-learned potential, ±0.4 kJ/mol)

**CC(=O)ON(C(=O)O)C(=O)O**

conformer  shape                                                                                                                       relative energy (kJ/mol)
1          C1-C2-O4-N5 173°; C2-O4-N5-C6 -79°; O4-N5-C6-O7 -4°; N5-C6-O8-H15 -6°; O4-N5-C9-O10 -177°; hydrogen bond O8-H···O10 1.71 Å  0.00
2          C1-C2-O4-N5 -165°; C2-O4-N5-C6 71°; O4-N5-C6-O7 3°; N5-C6-O8-H15 4°; O4-N5-C9-O10 176°; hydrogen bond O8-H···O10 1.70 Å     9.85
3          C1-C2-O4-N5 178°; C2-O4-N5-C6 -80°; O4-N5-C6-O7 -3°; N5-C6-O8-H15 -5°; O4-N5-C9-O10 3°                                      21.17
4          C1-C2-O4-N5 176°; C2-O4-N5-C6 81°; O4-N5-C6-O7 -175°; N5-C6-O8-H15 180°; O4-N5-C9-O10 0°                                    22.79
5          C1-C2-O4-N5 -1°; C2-O4-N5-C6 89°; O4-N5-C6-O7 -14°; N5-C6-O8-H15 -2°; O4-N5-C9-O10 -170°; hydrogen bond O8-H···O10 1.70 Å   23.08

16
CC(=O)ON(C(=O)O)C(=O)O conformer 1, 0.00 kJ/mol
C -0.72 0.07 2.62
C -0.72 0.01 1.13
O -1.64 -0.05 0.38
O 0.60 0.03 0.68
N 0.69 -0.18 -0.68
C 0.57 -1.56 -1.06
O 0.47 -2.40 -0.23
O 0.60 -1.76 -2.36
C 0.51 0.90 -1.51
O 0.50 0.81 -2.72
O 0.39 2.04 -0.84
H -0.25 -0.83 3.01
H -0.15 0.93 2.95
H -1.75 0.13 2.96
H 0.60 -0.89 -2.83
H 0.28 2.73 -1.51

16
CC(=O)ON(C(=O)O)C(=O)O conformer 2, 9.85 kJ/mol
C 1.58 -0.55 -2.05
C 1.08 -0.36 -0.67
O 1.68 -0.34 0.36
O -0.32 -0.19 -0.71
N -0.82 0.31 0.48
C -0.47 1.67 0.74
O 0.14 2.29 -0.07
O -0.90 2.12 1.90
C -1.36 -0.60 1.38
O -1.76 -0.26 2.47
O -1.47 -1.84 0.93
H 1.56 0.42 -2.55
H 0.93 -1.22 -2.61
H 2.60 -0.93 -2.02
H -1.32 1.38 2.40
H -1.15 -1.88 0.02

16
CC(=O)ON(C(=O)O)C(=O)O conformer 3, 21.17 kJ/mol
C -0.23 -1.75 -2.20
C 0.11 -0.62 -1.28
O 0.74 0.36 -1.50
O -0.45 -0.88 -0.03
N -0.13 0.09 0.89
C 1.19 -0.08 1.44
O 1.85 -1.01 1.12
O 1.57 0.84 2.31
C -0.94 1.21 0.79
O -1.85 1.32 0.03
O -0.60 2.15 1.70
H 0.16 -2.67 -1.79
H 0.19 -1.55 -3.17
H -1.32 -1.84 -2.27
H 0.91 1.54 2.39
H -1.20 2.89 1.56

16
CC(=O)ON(C(=O)O)C(=O)O conformer 4, 22.79 kJ/mol
C -2.46 1.05 0.21
C -1.12 0.46 0.50
O -0.60 0.26 1.55
O -0.50 0.17 -0.71
N 0.79 -0.29 -0.54
C 0.96 -1.64 -0.20
O 2.00 -2.16 0.07
O -0.23 -2.27 -0.27
C 1.71 0.75 -0.34
O 1.37 1.90 -0.32
O 2.95 0.30 -0.23
H -2.34 1.97 -0.34
H -2.97 1.23 1.15
H -3.04 0.36 -0.40
H -0.03 -3.18 -0.03
H 3.50 1.09 -0.10

**CC(=O)ON(C(=O)O)C(C)C**

conformer  shape                                                                                         relative energy (kJ/mol)
1          C1-C2-O4-N5 179°; C2-O4-N5-C6 -102°; O4-N5-C6-O7 -161°; N5-C6-O8-H15 175°; O4-N5-C9-C10 63°   0.00
2          C1-C2-O4-N5 176°; C2-O4-N5-C6 -94°; O4-N5-C6-O7 18°; N5-C6-O8-H15 -174°; O4-N5-C9-C10 -61°    2.51
3          C1-C2-O4-N5 176°; C2-O4-N5-C6 -69°; O4-N5-C6-O7 174°; N5-C6-O8-H15 180°; O4-N5-C9-C10 59°     2.88
4          C1-C2-O4-N5 -177°; C2-O4-N5-C6 116°; O4-N5-C6-O7 161°; N5-C6-O8-H15 -176°; O4-N5-C9-C10 151°  7.61
5          C1-C2-O4-N5 -4°; C2-O4-N5-C6 103°; O4-N5-C6-O7 158°; N5-C6-O8-H15 -176°; O4-N5-C9-C10 65°     9.51